# Conformers, calculated (gas phase, atoms numbered as in the SMILES, hydrogens last, machine-learned potential, ±0.4 kJ/mol)

## CS[C@@H]1C[C@@H](C=O)C[C@@H](N)[C@H](C(=O)Oc2c[nH]nn2)[C@@H]2OCC[C@@H]21

conformer	shape	energy above the lowest (kJ/mol)
1	C1-S2-C3-C4 -159°; C4-C5-C6-O7 128°; C8-C9-N10-H36 -174°; C9-C11-C12-O13 -30°; C11-C12-O14-C15 175°	0.0
2	C1-S2-C3-C4 63°; C4-C5-C6-O7 -8°; C8-C9-N10-H36 -172°; C9-C11-C12-O13 -30°; C11-C12-O14-C15 167°	9.3
3	C1-S2-C3-C4 65°; C4-C5-C6-O7 -84°; C8-C9-N10-H36 -169°; C9-C11-C12-O13 121°; C11-C12-O14-C15 -169°	17.5
4	C1-S2-C3-C4 -71°; C4-C5-C6-O7 4°; C8-C9-N10-H36 61°; C9-C11-C12-O13 -41°; C11-C12-O14-C15 175°	18.2
5	C1-S2-C3-C4 65°; C4-C5-C6-O7 129°; C8-C9-N10-H36 52°; C9-C11-C12-O13 104°; C11-C12-O14-C15 175°	20.4

## CS[C@@H]1C[C@@H](C=O)C[C@H](N)[C@@H](C(=O)Oc2c[nH]nn2)[C@H]2OCC[C@@H]21

conformer	shape	energy above the lowest (kJ/mol)
1	C1-S2-C3-C4 -67°; C4-C5-C6-O7 -11°; C8-C9-N10-H36 172°; C9-C11-C12-O13 -120°; C11-C12-O14-C15 180°	0.0
2	C1-S2-C3-C4 -76°; C4-C5-C6-O7 -8°; C8-C9-N10-H36 173°; C9-C11-C12-O13 -119°; C11-C12-O14-C15 180°	4.2
3	C1-S2-C3-C4 -72°; C4-C5-C6-O7 130°; C8-C9-N10-H36 167°; C9-C11-C12-O13 57°; C11-C12-O14-C15 -180°	7.6
4	C1-S2-C3-C4 -160°; C4-C5-C6-O7 133°; C8-C9-N10-H36 60°; C9-C11-C12-O13 97°; C11-C12-O14-C15 176°	12.0
5	C1-S2-C3-C4 -74°; C4-C5-C6-O7 4°; C8-C9-N10-H36 173°; C9-C11-C12-O13 67°; C11-C12-O14-C15 178°	12.9

## N#C[C@@](N)(CC1CC1)B(O)O

conformer	shape	energy above the lowest (kJ/mol)
1	C2-C3-N4-H12 70°; C2-C3-C5-C6 176°; C3-C5-C6-C7 -88°; C2-C3-B9-O10 -45°; C3-B9-O10-H21 -179°; hydrogen bond O11-H···N4 2.18 Å	0.0
2	C2-C3-N4-H12 66°; C2-C3-C5-C6 60°; C3-C5-C6-C7 156°; C2-C3-B9-O10 159°; C3-B9-O10-H21 -7°; hydrogen bond O10-H···N4 2.28 Å	2.4
3	C2-C3-N4-H12 67°; C2-C3-C5-C6 174°; C3-C5-C6-C7 -87°; C2-C3-B9-O10 -37°; C3-B9-O10-H21 9°; hydrogen bond O11-H···N4 2.22 Å	5.3

## C=CCC(=O)c1cccc(Br)c1

conformer	shape	energy above the lowest (kJ/mol)
1	C1-C2-C3-C4 128°; C2-C3-C4-O5 3°; C3-C4-C6-C7 178°	0.0
2	C1-C2-C3-C4 126°; C2-C3-C4-O5 95°; C3-C4-C6-C7 -175°	0.3
3	C1-C2-C3-C4 -128°; C2-C3-C4-O5 -4°; C3-C4-C6-C7 3°	0.5
4	C1-C2-C3-C4 126°; C2-C3-C4-O5 95°; C3-C4-C6-C7 6°	1.2
5	C1-C2-C3-C4 -10°; C2-C3-C4-O5 101°; C3-C4-C6-C7 -175°	2.4

## OCCCc1cccc(F)c1

conformer	shape	energy above the lowest (kJ/mol)
1	H12-O1-C2-C3 179°; O1-C2-C3-C4 60°; C2-C3-C4-C5 61°; C3-C4-C5-C6 -101°	0.0
2	H12-O1-C2-C3 -66°; O1-C2-C3-C4 -58°; C2-C3-C4-C5 -64°; C3-C4-C5-C6 97°	1.3
3	H12-O1-C2-C3 -179°; O1-C2-C3-C4 62°; C2-C3-C4-C5 -180°; C3-C4-C5-C6 86°	2.6
4	H12-O1-C2-C3 83°; O1-C2-C3-C4 -58°; C2-C3-C4-C5 -54°; C3-C4-C5-C6 112°	3.2
5	H12-O1-C2-C3 175°; O1-C2-C3-C4 177°; C2-C3-C4-C5 62°; C3-C4-C5-C6 -110°	4.8

## O=C(O)/C(=C(/CN[C@@H]1CCCCO1)NO)c1cc2c(o1)OCCC2

conformer	shape	energy above the lowest (kJ/mol)
1	O1-C2-O3-H25 -171°; O1-C2-C4-C5 7°; C4-C5-C6-N7 122°; C5-C6-N7-C8 -176°; C6-N7-C8-C9 -176°; N7 on C8 equatorial; hydrogen bond N14-H···O1 1.83 Å; hydrogen bond O15-H···N7 1.98 Å	0.0
2	O1-C2-O3-H25 -1°; O1-C2-C4-C5 2°; C4-C5-C6-N7 120°; C5-C6-N7-C8 -177°; C6-N7-C8-C9 -72°; N7 on C8 axial; hydrogen bond N14-H···O1 1.87 Å; hydrogen bond O15-H···N7 1.83 Å	6.2
3	O1-C2-O3-H25 -1°; O1-C2-C4-C5 2°; C4-C5-C6-N7 122°; C5-C6-N7-C8 -70°; C6-N7-C8-C9 -81°; N7 on C8 axial; hydrogen bond N14-H···O1 1.88 Å; hydrogen bond O15-H···N7 1.88 Å	9.4
4	O1-C2-O3-H25 0°; O1-C2-C4-C5 -1°; C4-C5-C6-N7 75°; C5-C6-N7-C8 46°; C6-N7-C8-C9 176°; hydrogen bond N14-H···O1 1.85 Å; hydrogen bond O15-H···O13 1.75 Å	20.2
5	O1-C2-O3-H25 0°; O1-C2-C4-C5 -4°; C4-C5-C6-N7 85°; C5-C6-N7-C8 175°; C6-N7-C8-C9 175°; hydrogen bond N14-H···O1 1.86 Å	20.8